Calculated proton affinity by substituent (isolated molecules, 298.15 K, ±0.5 kcal/mol)

substituent: molecule; product; proton affinity (kcal/mol)
nitro: NCc1nccc([N+](=O)[O-])n1; NCc1nc([N+](=O)[O-])cc[nH+]1; 214.1
cyano: N#Cc1ccnc(CN)n1; N#Cc1cc[nH+]c(CN)n1; 216.0
trifluoromethyl: NCc1nccc(C(F)(F)F)n1; NCc1nc(C(F)(F)F)cc[nH+]1; 218.5
methylsulfonyl: CS(=O)(=O)c1ccnc(CN)n1; CS(=O)(=O)c1cc[nH+]c(CN)n1; 219.3
carboxy: NCc1nccc(C(=O)O)n1; NCc1nc(C(=O)O)cc[nH+]1; 219.9
formyl: NCc1nccc(C=O)n1; NCc1nc(C=O)cc[nH+]1; 221.6
fluoro: NCc1nccc(F)n1; NCc1nc(F)cc[nH+]1; 222.5
chloro: NCc1nccc(Cl)n1; NCc1nc(Cl)cc[nH+]1; 223.5
carbamoyl: NCc1nccc(C(N)=O)n1; NCc1nc(C(N)=O)cc[nH+]1; 223.7
bromo: NCc1nccc(Br)n1; NCc1nc(Br)cc[nH+]1; 223.7
acetyl: CC(=O)c1ccnc(CN)n1; CC(=O)c1cc[nH+]c(CN)n1; 224.0
methoxycarbonyl: COC(=O)c1ccnc(CN)n1; COC(=O)c1cc[nH+]c(CN)n1; 225.1
H: NCc1ncccn1; NCc1nccc[nH+]1; 226.4
ethynyl: C#Cc1ccnc(CN)n1; C#Cc1cc[nH+]c(CN)n1; 227.1
mercapto: NCc1nccc(S)n1; NCc1nc(S)cc[nH+]1; 229.4
hydroxymethyl: NCc1nccc(CO)n1; NCc1nc(CO)cc[nH+]1; 229.5
acetoxy: CC(=O)Oc1ccnc(CN)n1; CC(=O)Oc1cc[nH+]c(CN)n1; 229.6
hydroxy: NCc1nccc(O)n1; NCc1nc(O)cc[nH+]1; 229.7
ethyl: CCc1ccnc(CN)n1; CCc1cc[nH+]c(CN)n1; 231.1
vinyl: C=Cc1ccnc(CN)n1; C=Cc1cc[nH+]c(CN)n1; 231.3
isopropyl: CC(C)c1ccnc(CN)n1; CC(C)c1cc[nH+]c(CN)n1; 231.6
tert-butyl: CC(C)(C)c1ccnc(CN)n1; CC(C)(C)c1cc[nH+]c(CN)n1; 232.4
aminomethyl: NCc1ccnc(CN)n1; NCc1cc[nH+]c(CN)n1; 232.7
benzyl: NCc1nccc(Cc2ccccc2)n1; NCc1nc(Cc2ccccc2)cc[nH+]1; 232.8
methylthio: CSc1ccnc(CN)n1; CSc1cc[nH+]c(CN)n1; 233.1
phenyl: NCc1nccc(-c2ccccc2)n1; NCc1nc(-c2ccccc2)cc[nH+]1; 233.4
methoxy: COc1ccnc(CN)n1; COc1cc[nH+]c(CN)n1; 233.4
cyclopropyl: NCc1nccc(C2CC2)n1; NCc1nc(C2CC2)cc[nH+]1; 233.6
acetamido: CC(=O)Nc1ccnc(CN)n1; CC(=O)Nc1cc[nH+]c(CN)n1; 234.0
amino: NCc1nccc(N)n1; NCc1nc(N)cc[nH+]1; 238.4
dimethylamino: CN(C)c1ccnc(CN)n1; CN(C)c1cc[nH+]c(CN)n1; 243.8